Isomers, calculated (gas phase, 298.15 K)

**C12H17N3OS (±1.1 kJ/mol)**

| isomer | enthalpy above the lowest of these (kJ/mol) |
| --- | --- |
| C(=N/OC[C@@H]1CCCCSC1)/c1ccnnc1 | 5.6 |
| C(=N\OC[C@@H]1CCCCSC1)/c1ccnnc1 | 0.0 |

**C9H11ClF3NO4 (±1.2 kJ/mol)**

| isomer | enthalpy above the lowest of these (kJ/mol) |
| --- | --- |
| N[C@@H]1C[C@@]1(OC(=O)[C@@H]1CO[C@@H](Cl)C1)OC(F)(F)F | 0.0 |
| N[C@@H]1C[C@@]1(OC(=O)[C@H]1CO[C@@H](Cl)C1)OC(F)(F)F | 5.2 |
| N[C@@H]1C[C@@]1(OC(=O)[C@@H]1CO[C@H](Cl)C1)OC(F)(F)F | 1.1 |
| N[C@@H]1C[C@@]1(OC(=O)[C@H]1CO[C@H](Cl)C1)OC(F)(F)F | 1.9 |

**C8H16O2SSi (±0.9 kJ/mol)**

| isomer | enthalpy above the lowest of these (kJ/mol) |
| --- | --- |
| C[S@@](=O)/C=C/C(=O)C[Si](C)(C)C | 0.0 |
| C[S@@](=O)/C=C\C(=O)C[Si](C)(C)C | 7.7 |

**C11H12F2 (±2 kJ/mol)**

| isomer | enthalpy above the lowest of these (kJ/mol) |
| --- | --- |
| FC(F)c1ccc(C2CCC2)cc1 | 47.0 |
| C=CCc1cccc(C(C)(F)F)c1 | 0.0 |

**C8H11F4N2OPS (±1.1 kJ/mol)**

| isomer | enthalpy above the lowest of these (kJ/mol) |
| --- | --- |
| C[C@@H](Oc1nc([P@@](C)CC(F)F)ns1)C(F)F | 2.4 |
| C[C@@H](Oc1nc([P@](C)CC(F)F)ns1)C(F)F | 0.0 |

**C12H22N2 (±1 kJ/mol)**

| isomer | enthalpy above the lowest of these (kJ/mol) |
| --- | --- |
| C1C[C@@H]2CCC[C@@H](N[C@H]3CCN3)[C@H]2C1 | 6.2 |
| C1C[C@@H]2CCC[C@@H](N[C@H]3CCN3)[C@@H]2C1 | 0.0 |
| C1C[C@@H]2CCC[C@@H](N[C@@H]3CCN3)[C@H]2C1 | 14.5 |
| C1C[C@@H]2CCC[C@@H](N[C@@H]3CCN3)[C@@H]2C1 | 4.6 |

**C10H18 (±0.8 kJ/mol)**

| isomer | enthalpy above the lowest of these (kJ/mol) |
| --- | --- |
| CC(C)[C@@H]1CC[C@@H]2CC[C@H]21 | 81.1 |
| CC(C)[C@@H]1CC[C@H]2CC[C@H]21 | 5.7 |
| CC(C)[C@@H]1CC[C@@H]2CC[C@@H]21 | 0.0 |
| CC(C)[C@@H]1CC[C@H]2CC[C@@H]21 | 88.6 |

**C10H11NO3 (±1 kJ/mol)**

| isomer | enthalpy above the lowest of these (kJ/mol) |
| --- | --- |
| COC(=O)[C@@H]1O[C@@H]1c1ccc(N)cc1 | 4.7 |
| COC(=O)[C@@H]1O[C@H]1c1ccc(N)cc1 | 0.0 |